Calculated bonds broken and formed (gas phase, 298.15 K, bond dissociation enthalpies in kcal/mol, machine-learned potential, ±0.5 kcal/mol):

C=CCCCCF + OO → C=CCCCC(O)F + O: ΔH -73.4 kcal/mol
  broken: C-H in C=CCCCCF 99.3, O-O in OO 50.1
  formed: C-O in C=CCCCC(O)F 104.2, H-O in O 118.6

C=CC(O)CCO + CCl → CCCO + C=CC(O)Cl: ΔH -0.5 kcal/mol
  broken: C-C in C=CC(O)CCO 73.2, C-Cl in CCl 83.6
  formed: C-C in CCCO 89.7, C-Cl in C=CC(O)Cl 67.6

CSC(=O)CS + Br → O=C(Br)CS + CS: ΔH 7.6 kcal/mol
  broken: C-S in CSC(=O)CS 74.8, Br-H in Br 87.2
  formed: C-Br in O=C(Br)CS 68.3, S-H in CS 86.1